# Computed conformers (gas phase, atoms numbered as in the SMILES, hydrogens last, from a machine-learned potential, ±0.1 kcal/mol)

## CN[C@@H]1CC[C@@H]2[C@@H](C=O)[C@H](F)C[C@]2(C(F)(F)F)[C@H]1SCF

conformer: shape, ΔE (kcal/mol)
1: C1-N2-C3-C4 -66°; C6-C7-C8-O9 123°; C12-C13-C14-F15 -174°; C13-C18-S19-C20 -117°; C18-S19-C20-F21 86°; N2 on C3 equatorial; C7 on C6 axial; C12 on C13 equatorial; C14 on C13 axial; S19 on C18 equatorial, 0.00
2: C1-N2-C3-C4 -71°; C6-C7-C8-O9 -102°; C12-C13-C14-F15 -57°; C13-C18-S19-C20 -126°; C18-S19-C20-F21 -86°; N2 on C3 equatorial; C7 on C6 axial; C12 on C13 equatorial; C14 on C13 axial; S19 on C18 equatorial, 0.22
3: C1-N2-C3-C4 -87°; C6-C7-C8-O9 -99°; C12-C13-C14-F15 -174°; C13-C18-S19-C20 -138°; C18-S19-C20-F21 73°; N2 on C3 equatorial; C7 on C6 axial; C12 on C13 equatorial; C14 on C13 axial; S19 on C18 equatorial, 1.70
4: C1-N2-C3-C4 -76°; C6-C7-C8-O9 -106°; C12-C13-C14-F15 55°; C13-C18-S19-C20 -134°; C18-S19-C20-F21 69°, 1.75
5: C1-N2-C3-C4 -64°; C6-C7-C8-O9 -4°; C12-C13-C14-F15 -61°; C13-C18-S19-C20 -128°; C18-S19-C20-F21 -176°; N2 on C3 equatorial; C7 on C6 axial; C12 on C13 equatorial; C14 on C13 axial; S19 on C18 equatorial, 2.15

## O=C(CCc1cnco1)[C@@H]1CCc2nc3cnnnc3nc2C1

1: O1-C2-C3-C4 -31°; C2-C3-C4-C5 -66°; C3-C4-C5-C6 118°; O1-C2-C10-C11 102°, 0.00
2: O1-C2-C3-C4 50°; C2-C3-C4-C5 63°; C3-C4-C5-C6 -106°; O1-C2-C10-C11 12°, 0.77
3: O1-C2-C3-C4 -43°; C2-C3-C4-C5 -65°; C3-C4-C5-C6 103°; O1-C2-C10-C11 100°, 0.96

## O=C(NC1CCCCCCC1)N[C@@H]1COCO[C@@H]1C(F)F

1: O1-C2-N3-C4 -9°; C2-N3-C4-C5 -161°; O1-C2-N12-C13 -12°; C2-N12-C13-C14 -76°; O17-C18-C19-F20 -177°; N12 on C13 axial; C19 on C18 equatorial, 0.00
2: O1-C2-N3-C4 -171°; C2-N3-C4-C5 -160°; O1-C2-N12-C13 11°; C2-N12-C13-C14 -155°; O17-C18-C19-F20 71°; N12 on C13 axial; C19 on C18 equatorial, 0.48
3: O1-C2-N3-C4 6°; C2-N3-C4-C5 -151°; O1-C2-N12-C13 -15°; C2-N12-C13-C14 -79°; O17-C18-C19-F20 -178°; N12 on C13 axial; C19 on C18 equatorial, 1.21
4: O1-C2-N3-C4 -8°; C2-N3-C4-C5 -154°; O1-C2-N12-C13 -9°; C2-N12-C13-C14 -71°; O17-C18-C19-F20 -177°; N12 on C13 axial; C19 on C18 equatorial, 2.13
5: O1-C2-N3-C4 -162°; C2-N3-C4-C5 -168°; O1-C2-N12-C13 9°; C2-N12-C13-C14 -150°; O17-C18-C19-F20 170°; N12 on C13 axial; C19 on C18 equatorial, 2.28

## O=C(NC1CCCCCCC1)N[C@@H]1COCO[C@H]1C(F)F

1: O1-C2-N3-C4 -7°; C2-N3-C4-C5 -120°; O1-C2-N12-C13 -12°; C2-N12-C13-C14 70°; O17-C18-C19-F20 172°; N12 on C13 equatorial; C19 on C18 equatorial, 0.00
2: O1-C2-N3-C4 6°; C2-N3-C4-C5 -80°; O1-C2-N12-C13 11°; C2-N12-C13-C14 -172°; O17-C18-C19-F20 72°; N12 on C13 axial; C19 on C18 axial, 0.63
3: O1-C2-N3-C4 -6°; C2-N3-C4-C5 -153°; O1-C2-N12-C13 -10°; C2-N12-C13-C14 -78°; O17-C18-C19-F20 -61°; N12 on C13 equatorial; C19 on C18 equatorial, 0.63
4: O1-C2-N3-C4 -3°; C2-N3-C4-C5 -73°; O1-C2-N12-C13 13°; C2-N12-C13-C14 -170°; O17-C18-C19-F20 -49°; N12 on C13 axial; C19 on C18 axial, 1.91
5: O1-C2-N3-C4 3°; C2-N3-C4-C5 59°; O1-C2-N12-C13 11°; C2-N12-C13-C14 -147°; O17-C18-C19-F20 -168°; N12 on C13 equatorial; C19 on C18 equatorial, 2.24